**Conformers, calculated (isolated molecules, atoms numbered as in the SMILES, hydrogens last, from a machine-learned potential, ±0.1 kcal/mol)**

**O[C@H](c1cnc[nH]1)[C@H]1C[C@@H]2C[C@H]3COCC[C@H]3[C@@H]2CS1**

conformer: shape | relative energy (kcal/mol)
1: H21-O1-C2-C3 73°; O1-C2-C3-C4 -152°; O1-C2-C8-C9 -69° | 0.00
2: H21-O1-C2-C3 46°; O1-C2-C3-C4 3°; O1-C2-C8-C9 74° | 2.81
3: H21-O1-C2-C3 -61°; O1-C2-C3-C4 131°; O1-C2-C8-C9 -180°; C2 on C8 equatorial; C11 on C10 axial; C17 on C18 equatorial; C11 on C12 axial; C18 on C17 equatorial | 3.13
4: H21-O1-C2-C3 162°; O1-C2-C3-C4 -125°; O1-C2-C8-C9 -172° | 3.14
5: H21-O1-C2-C3 164°; O1-C2-C3-C4 -47°; O1-C2-C8-C9 176° | 3.60

**O[C@H](c1cncc2c1CCOC2)[C@H]1N[C@H]2[C@@H]1NC[C@H]1OCO[C@@H]21**

1: H24-O1-C2-C3 157°; O1-C2-C3-C4 -23°; O1-C2-C13-N14 -42°; hydrogen bond O1-H···N14 2.13 Å | 0.00
2: H24-O1-C2-C3 157°; O1-C2-C3-C4 -27°; O1-C2-C13-N14 -43°; hydrogen bond O1-H···N14 2.15 Å | 0.24
3: H24-O1-C2-C3 157°; O1-C2-C3-C4 -18°; O1-C2-C13-N14 -40°; hydrogen bond O1-H···N14 2.09 Å | 1.40
4: H24-O1-C2-C3 168°; O1-C2-C3-C4 -124°; O1-C2-C13-N14 -48°; hydrogen bond O1-H···N14 2.12 Å | 1.74
5: H24-O1-C2-C3 167°; O1-C2-C3-C4 -25°; O1-C2-C13-N14 -44°; hydrogen bond O1-H···N14 2.14 Å | 2.10

**O[C@H](c1cncc2c1CCOC2)[C@H]1N[C@H]2[C@@H]1NC[C@@H]1OCO[C@@H]21**

1: H24-O1-C2-C3 162°; O1-C2-C3-C4 -27°; O1-C2-C13-N14 -45°; hydrogen bond O1-H···N14 2.16 Å | 0.00
2: H24-O1-C2-C3 163°; O1-C2-C3-C4 -27°; O1-C2-C13-N14 -45°; hydrogen bond O1-H···N14 2.16 Å | 0.01
3: H24-O1-C2-C3 161°; O1-C2-C3-C4 162°; O1-C2-C13-N14 -41°; hydrogen bond O1-H···N14 2.10 Å | 1.67
4: H24-O1-C2-C3 -55°; O1-C2-C3-C4 -37°; O1-C2-C13-N14 -171° | 1.84

**O[C@H](c1cncc2ccccc12)[C@H]1NC[C@H]2CCCCCC[C@H]21**

1: H24-O1-C2-C3 158°; O1-C2-C3-C4 -14°; O1-C2-C13-N14 -46°; hydrogen bond O1-H···N14 2.10 Å | 0.00
2: H24-O1-C2-C3 -51°; O1-C2-C3-C4 -33°; O1-C2-C13-N14 -175° | 0.07
3: H24-O1-C2-C3 -51°; O1-C2-C3-C4 133°; O1-C2-C13-N14 -171° | 0.56
4: H24-O1-C2-C3 177°; O1-C2-C3-C4 -35°; O1-C2-C13-N14 -177° | 1.47
5: H24-O1-C2-C3 -47°; O1-C2-C3-C4 129°; O1-C2-C13-N14 -166° | 1.78

**O[C@H](c1cncc2ccccc12)[C@H]1NC[C@H]2CCCCCC[C@@H]21**

1: H24-O1-C2-C3 158°; O1-C2-C3-C4 -19°; O1-C2-C13-N14 -50°; hydrogen bond O1-H···N14 2.08 Å | 0.00
2: H24-O1-C2-C3 172°; O1-C2-C3-C4 -17°; O1-C2-C13-N14 -45°; hydrogen bond O1-H···N14 2.08 Å | 1.79
3: H24-O1-C2-C3 178°; O1-C2-C3-C4 151°; O1-C2-C13-N14 -47°; hydrogen bond O1-H···N14 2.19 Å | 2.88
4: H24-O1-C2-C3 172°; O1-C2-C3-C4 149°; O1-C2-C13-N14 -45°; hydrogen bond O1-H···N14 2.08 Å | 2.89
5: H24-O1-C2-C3 -50°; O1-C2-C3-C4 131°; O1-C2-C13-N14 -171° | 4.01

**O[C@H](c1cncc2ccccc12)[C@@H]1NC[C@H]2CCCCCC[C@H]21**

1: H24-O1-C2-C3 84°; O1-C2-C3-C4 -18°; O1-C2-C13-N14 44°; hydrogen bond O1-H···N14 2.03 Å | 0.00
2: H24-O1-C2-C3 -55°; O1-C2-C3-C4 -21°; O1-C2-C13-N14 58° | 0.85
3: H24-O1-C2-C3 85°; O1-C2-C3-C4 -17°; O1-C2-C13-N14 45°; hydrogen bond O1-H···N14 2.04 Å | 1.03
4: H24-O1-C2-C3 166°; O1-C2-C3-C4 -43°; O1-C2-C13-N14 -51°; hydrogen bond O1-H···N14 2.14 Å | 1.74
5: H24-O1-C2-C3 80°; O1-C2-C3-C4 -119°; O1-C2-C13-N14 45°; hydrogen bond O1-H···N14 2.10 Å | 2.27